# Calculated proton affinities (gas phase, 298.15 K, machine-learned potential, ±0.7 kcal/mol)

## COC(=O)OB(O)c1ncc(O)nn1

| ion formed | atom | proton affinity (kcal/mol) |
| --- | --- | --- |
| COC(=O)OB(O)c1ncc(O)n[nH+]1 | N | 221.4 |
| COC(=O)OB(O)c1nnc(O)c[nH+]1 | N | 211.3 |
| COC(=O)OB(O)c1ncc(O)[nH+]n1 | N | 207.1 |
| COC(=[OH+])OB(O)c1ncc(O)nn1 | O | 201.3 |
| COC(=O)[OH+]B(O)c1ncc(O)nn1 | O | 178.7 |
| C[OH+]C(=O)OB(O)c1ncc(O)nn1 | O | 171.5 |
| COC(=O)OB(O)c1ncc([OH2+])nn1 | O | 162.2 |

## COC(=O)OB(O)c1nnoc1C=C(C)S(C)(=O)=O

| ion formed | atom | proton affinity (kcal/mol) |
| --- | --- | --- |
| COC(=O)OB(O)c1[nH+]noc1C=C(C)S(C)(=O)=O | N | 206.6 |
| COC(=[OH+])OB(O)c1nnoc1C=C(C)S(C)(=O)=O | O | 203.2 |
| COC(=O)OB(O)c1nnoc1C=C(C)S(C)(=O)=[OH+] | O | 195.2 |
| COC(=O)OB(O)c1n[nH+]oc1C=C(C)S(C)(=O)=O | N | 194.3 |
| COC(=O)[OH+]B(O)c1nnoc1C=C(C)S(C)(=O)=O | O | 177.9 |
| C[OH+]C(=O)OB(O)c1nnoc1C=C(C)S(C)(=O)=O | O | 174.5 |

## COC(=O)OB(OCN)C(C#N)N(c1nnon1)c1nnsn1

| ion formed | atom | proton affinity (kcal/mol) |
| --- | --- | --- |
| COC(=O)OB(OCN)C(C#N)N(c1nnon1)c1nsn[nH+]1 | N | 205.7 |
| COC(=O)OB(OC[NH3+])C(C#N)N(c1nnon1)c1nnsn1 | N | 204.6 |
| COC(=[OH+])OB(OCN)C(C#N)N(c1nnon1)c1nnsn1 | O | 202.0 |
| COC(=O)OB(OCN)C(C#N)N(c1nnsn1)c1nno[nH+]1 | N | 197.9 |
| COC(=O)OB(OCN)C(C#[NH+])N(c1nnon1)c1nnsn1 | N | 193.7 |
| COC(=O)OB(OCN)C(C#N)N(c1nnon1)c1n[nH+]sn1 | N | 190.7 |
| COC(=O)OB(OCN)C(C#N)[NH+](c1nnon1)c1nnsn1 | N | 188.6 |
| COC(=O)OB(OCN)C(C#N)N(c1nnsn1)c1non[nH+]1 | N | 182.6 |
| COC(=O)OB(OCN)C(C#N)N(c1n[nH+]on1)c1nnsn1 | N | 173.7 |

## COC(=O)OC(=O)OB(OC(C)CF)n1nnnc1OC(F)(F)F

| ion formed | atom | proton affinity (kcal/mol) |
| --- | --- | --- |
| COC(=O)OC(=O)OB(OC(C)CF)n1nn[nH+]c1OC(F)(F)F | N | 204.0 |
| COC(=O)OC(=O)OB(OC(C)CF)n1n[nH+]nc1OC(F)(F)F | N | 203.9 |
| COC(=O)OC(=O)OB(OC(C)CF)n1[nH+]nnc1OC(F)(F)F | N | 203.6 |
| COC(=O)OC(=[OH+])OB(OC(C)CF)n1nnnc1OC(F)(F)F | O | 202.1 |
| COC(=[OH+])OC(=O)OB(OC(C)CF)n1nnnc1OC(F)(F)F | O | 199.3 |
| COC(=O)OC(=O)OB([OH+]C(C)CF)n1nnnc1OC(F)(F)F | O | 179.3 |
| COC(=O)OC(=O)[OH+]B(OC(C)CF)n1nnnc1OC(F)(F)F | O | 168.0 |
| C[OH+]C(=O)OC(=O)OB(OC(C)CF)n1nnnc1OC(F)(F)F | O | 163.5 |

## COC(=O)OCCc1nnncc1C

| ion formed | atom | proton affinity (kcal/mol) |
| --- | --- | --- |
| COC(=O)OCCc1[nH+]nncc1C | N | 223.4 |
| COC(=O)OCCc1n[nH+]ncc1C | N | 222.2 |
| COC(=O)OCCc1nn[nH+]cc1C | N | 218.5 |

## COC(=O)ON=Cc1cc(S)c(C(C)=O)cn1

| ion formed | atom | proton affinity (kcal/mol) |
| --- | --- | --- |
| COC(=O)ON=Cc1cc(S)c(C(C)=O)c[nH+]1 | N | 225.8 |
| COC(=O)O[NH+]=Cc1cc(S)c(C(C)=O)cn1 | N | 209.3 |
| COC(=[OH+])ON=Cc1cc(S)c(C(C)=O)cn1 | O | 205.7 |
| COC(=O)ON=Cc1cc(S)c(C(C)=[OH+])cn1 | O | 202.6 |